Heats of reaction (calculated, gas phase, 298.15 K, ±0.6 kcal/mol):

reaction: type | reaction enthalpy (kcal/mol)
COc1cocc1SC + chlorine (ClCl) → CSc1cocc1OCCl + hydrogen chloride (Cl): chlorination of a saturated carbon | -30.0
COc1cocc1SC + nitric acid (O[N+](=O)[O-]) → COc1c(SC)coc1[N+](=O)[O-] + water (O): nitration of the aromatic ring with nitric acid | -23.1
COc1cocc1SC + chlorine (ClCl) → COc1cocc1SCCl + hydrogen chloride (Cl): chlorination of a saturated carbon | -27.5
COc1cocc1SC + chlorine (ClCl) → COc1coc(Cl)c1SC + hydrogen chloride (Cl): chlorination of the aromatic ring | -26.7